Conformers (computed, gas phase, atoms numbered as in the SMILES, hydrogens last, from a machine-learned potential, ±0.4 kJ/mol)

CC(C)c1ccccc1CC(=O)[C@H]1C[C@H]2CC[C@H]2CS1

conformer,shape,ΔE (kJ/mol)
1,C1-C2-C4-C5 -69°; C8-C9-C10-C11 110°; C9-C10-C11-O12 131°; C10-C11-C13-C14 174°,0.00
2,C1-C2-C4-C5 -67°; C8-C9-C10-C11 -97°; C9-C10-C11-O12 -50°; C10-C11-C13-C14 170°,3.79
3,C1-C2-C4-C5 -77°; C8-C9-C10-C11 -107°; C9-C10-C11-O12 -121°; C10-C11-C13-C14 -84°,5.14
4,C1-C2-C4-C5 -57°; C8-C9-C10-C11 -115°; C9-C10-C11-O12 33°; C10-C11-C13-C14 162°,7.08
5,C1-C2-C4-C5 -65°; C8-C9-C10-C11 109°; C9-C10-C11-O12 -10°; C10-C11-C13-C14 -84°,8.77

CC(C)c1ccccc1CCC[C@H](CO)[C@@H]1CN[C@@H](F)NC1

conformer,shape,ΔE (kJ/mol)
1,C1-C2-C4-C5 63°; C8-C9-C10-C11 102°; C9-C10-C11-C12 173°; C10-C11-C12-C13 175°; C11-C12-C13-C14 -173°; C13 on C16 equatorial; F20 on C19 equatorial,0.00
2,C1-C2-C4-C5 65°; C8-C9-C10-C11 -111°; C9-C10-C11-C12 63°; C10-C11-C12-C13 73°; C11-C12-C13-C14 39°,0.42
3,C1-C2-C4-C5 34°; C8-C9-C10-C11 10°; C9-C10-C11-C12 166°; C10-C11-C12-C13 61°; C11-C12-C13-C14 50°,4.63
4,C1-C2-C4-C5 -86°; C8-C9-C10-C11 -98°; C9-C10-C11-C12 64°; C10-C11-C12-C13 62°; C11-C12-C13-C14 -176°; C13 on C16 equatorial; F20 on C19 equatorial,4.87
5,C1-C2-C4-C5 -62°; C8-C9-C10-C11 -104°; C9-C10-C11-C12 60°; C10-C11-C12-C13 100°; C11-C12-C13-C14 -64°; C13 on C16 equatorial; F20 on C19 equatorial,5.71

CC(C)c1ccccc1CN[C@H]1NCC[C@H](O)N1

conformer,shape,ΔE (kJ/mol)
1,C1-C2-C4-C5 -91°; C8-C9-C10-N11 -75°; C9-C10-N11-C12 -65°; C10-N11-C12-N13 164°; C15-C16-O17-H40 -168°; N11 on C12 equatorial; O17 on C16 axial,0.00
2,C1-C2-C4-C5 -63°; C8-C9-C10-N11 -102°; C9-C10-N11-C12 -169°; C10-N11-C12-N13 165°; C15-C16-O17-H40 -168°; N11 on C12 equatorial; O17 on C16 axial,4.88
3,C1-C2-C4-C5 -72°; C8-C9-C10-N11 -99°; C9-C10-N11-C12 -167°; C10-N11-C12-N13 166°; C15-C16-O17-H40 -167°; N11 on C12 equatorial; O17 on C16 axial,5.14
4,C1-C2-C4-C5 -54°; C8-C9-C10-N11 -116°; C9-C10-N11-C12 67°; C10-N11-C12-N13 81°; C15-C16-O17-H40 -166°; N11 on C12 equatorial; O17 on C16 axial,11.52
5,C1-C2-C4-C5 -70°; C8-C9-C10-N11 117°; C9-C10-N11-C12 -96°; C10-N11-C12-N13 -68°; C15-C16-O17-H40 178°; N11 on C12 equatorial; O17 on C16 axial,13.54

CC(C)c1ccccc1CN[C@H]1NCC[C@@H](O)N1

conformer,shape,ΔE (kJ/mol)
1,C1-C2-C4-C5 -56°; C8-C9-C10-N11 -115°; C9-C10-N11-C12 58°; C10-N11-C12-N13 62°; C15-C16-O17-H40 69°; N11 on C12 equatorial; O17 on C16 equatorial,0.00
2,C1-C2-C4-C5 -36°; C8-C9-C10-N11 -11°; C9-C10-N11-C12 176°; C10-N11-C12-N13 59°; C15-C16-O17-H40 69°; N11 on C12 equatorial; O17 on C16 equatorial,0.28
3,C1-C2-C4-C5 95°; C8-C9-C10-N11 -31°; C9-C10-N11-C12 -59°; C10-N11-C12-N13 168°; C15-C16-O17-H40 82°; N11 on C12 axial; O17 on C16 axial; hydrogen bond O17-H···N11 2.00 Å,2.76
4,C1-C2-C4-C5 -63°; C8-C9-C10-N11 -109°; C9-C10-N11-C12 171°; C10-N11-C12-N13 70°; C15-C16-O17-H40 172°; N11 on C12 equatorial; O17 on C16 equatorial,3.71
5,C1-C2-C4-C5 -92°; C8-C9-C10-N11 -75°; C9-C10-N11-C12 -69°; C10-N11-C12-N13 78°; C15-C16-O17-H40 71°; N11 on C12 equatorial; O17 on C16 equatorial,4.37

CC(C)c1ccccc1CS[C@H]1CCCNC1

conformer,shape,ΔE (kJ/mol)
1,C1-C2-C4-C5 62°; C8-C9-C10-S11 -106°; C9-C10-S11-C12 58°; C10-S11-C12-C13 71°; S11 on C12 equatorial,0.00
2,C1-C2-C4-C5 -99°; C8-C9-C10-S11 -53°; C9-C10-S11-C12 -77°; C10-S11-C12-C13 -62°; S11 on C12 equatorial,8.62
3,C1-C2-C4-C5 28°; C8-C9-C10-S11 -67°; C9-C10-S11-C12 -72°; C10-S11-C12-C13 82°; S11 on C12 equatorial,9.09
4,C1-C2-C4-C5 -121°; C8-C9-C10-S11 -36°; C9-C10-S11-C12 -66°; C10-S11-C12-C13 157°; S11 on C12 equatorial,15.43
5,C1-C2-C4-C5 -122°; C8-C9-C10-S11 75°; C9-C10-S11-C12 179°; C10-S11-C12-C13 68°; S11 on C12 equatorial,17.62

CC(C)c1ccccc1Cc1ccc(B(O)O)cc1

conformer,shape,ΔE (kJ/mol)
1,C1-C2-C4-C5 -72°; C8-C9-C10-C11 111°; C9-C10-C11-C12 -47°; C13-C14-B15-O16 -5°; C14-B15-O16-H35 179°,0.00
2,C1-C2-C4-C5 70°; C8-C9-C10-C11 -110°; C9-C10-C11-C12 45°; C13-C14-B15-O16 -180°; C14-B15-O16-H35 180°,8.36
3,C1-C2-C4-C5 -55°; C8-C9-C10-C11 -110°; C9-C10-C11-C12 46°; C13-C14-B15-O16 -26°; C14-B15-O16-H35 -5°,10.24
4,C1-C2-C4-C5 -55°; C8-C9-C10-C11 -110°; C9-C10-C11-C12 43°; C13-C14-B15-O16 -152°; C14-B15-O16-H35 6°,10.33
5,C1-C2-C4-C5 -87°; C8-C9-C10-C11 -107°; C9-C10-C11-C12 31°; C13-C14-B15-O16 -180°; C14-B15-O16-H35 180°,10.44